Calculated geometry (isolated molecules, Å, at the energy minimum):

**C=C(C)C[C@H](CC(C)=O)OC(C)=O, C10H16O3**

29
C10H16O3
H 0.674 0.319 0.901
C -0.055 -1.203 -0.422
H 3.443 1.716 -1.313
O -1.375 0.303 0.809
H 2.695 0.856 0.034
H -3.566 1.234 1.766
H 0.635 0.802 -3.515
H -0.925 -1.381 -1.058
C -0.099 0.194 0.147
H -2.885 0.159 2.981
C 1.356 1.294 -1.594
O 0.348 -2.026 1.782
H -2.833 1.917 3.243
H 0.822 -1.307 -1.068
H -0.778 1.118 -1.663
H 2.364 2.560 -0.187
C -2.771 1.129 2.501
H 0.227 -3.913 -0.737
C 2.534 1.625 -0.723
H -0.165 2.234 -0.436
C 1.491 1.036 -2.897
O -0.524 1.909 2.136
C -1.434 1.186 1.825
C -0.293 -3.679 0.192
H -0.024 -4.391 0.966
C 0.030 -2.279 0.642
H -1.363 -3.748 -0.011
H 2.460 1.064 -3.376
C 0.010 1.273 -0.924

Rotational constants (GHz): 0.766, 0.629, 0.410

**CC(C)CCCC#N, C7H13N**

21
C7H13N
H -1.336 2.084 1.355
H 0.017 -2.815 0.913
C -0.943 -2.974 -0.924
C 0.246 -2.639 -0.139
H 1.620 -1.043 0.186
H 1.459 2.762 0.344
H 2.131 1.147 0.166
C -1.179 2.164 0.277
H 0.888 -1.025 -1.410
H 1.194 1.560 1.604
C -0.365 -0.191 0.131
H -1.322 -0.428 -0.341
C 0.681 -1.186 -0.350
C 1.267 1.705 0.524
H -2.108 1.881 -0.218
H 1.041 -3.329 -0.420
H -0.975 3.209 0.046
H -0.510 -0.314 1.210
N -1.880 -3.213 -1.558
H 0.102 1.375 -1.240
C -0.026 1.269 -0.157

Rotational constants (GHz): 3.980, 0.927, 0.794

**C[C@H]1CC[C@@H](NCc2ccccc2)C1, C13H19N**

33
C13H19N
H 0.721 0.439 2.823
C -2.588 0.204 -0.887
H -5.377 -0.056 -2.799
H 3.603 0.282 1.880
C 2.612 0.747 1.845
C 1.378 -0.848 0.425
C 1.672 -0.088 2.712
H 2.768 0.692 -0.344
H -4.640 0.730 -0.571
H -3.724 -1.032 -4.363
H -0.474 -1.650 0.203
H 3.397 2.750 1.592
H -1.356 -1.225 -3.695
H 1.236 1.296 0.289
C -0.195 -0.428 -1.379
N -0.026 -0.757 0.029
H -2.261 0.538 0.087
H 1.754 2.684 2.231
H 0.282 0.539 -1.555
C -3.410 -0.683 -3.389
C -1.649 -0.344 -1.763
C -4.338 -0.135 -2.512
H 0.311 -1.147 -2.040
H 2.070 -0.285 3.707
C -3.923 0.307 -1.260
C 2.025 0.555 0.441
H 2.349 -1.996 1.983
H 0.598 -1.928 2.162
C 2.733 2.201 2.260
C 1.476 -1.349 1.877
C -2.075 -0.789 -3.012
H 3.125 2.294 3.273
H 1.929 -1.517 -0.251

Rotational constants (GHz): 1.777, 0.272, 0.265

**CC(C)C[P@](C)C(F)(F)Oc1ccsn1, C9H14F2NOPS**

29
C9H14F2NOPS
C -1.533 0.084 0.869
H -0.305 -2.634 -2.321
C -1.627 1.571 0.552
F 2.533 -1.564 -1.102
H -1.386 -1.823 -0.163
H -0.832 -1.306 -3.376
H -3.667 -0.256 0.986
H -2.182 -0.552 -1.083
H 3.767 3.175 -0.075
C 1.398 -1.393 -0.359
H -0.671 -0.073 1.520
H -2.926 0.191 2.524
C -0.041 -1.653 -2.712
H -1.751 2.148 1.467
F 0.977 -2.634 -0.052
C 2.091 0.480 0.894
O 1.723 -0.837 0.860
C 3.156 2.417 0.385
H 0.878 -1.727 -3.289
H -2.488 1.768 -0.092
H -2.707 -1.438 1.881
C -1.351 -0.757 -0.398
C 2.986 1.120 -0.006
H -0.735 1.936 0.044
S 2.239 2.707 1.787
H 3.452 0.649 -0.853
C -2.780 -0.385 1.610
P 0.166 -0.406 -1.384
N 1.617 1.191 1.886

Rotational constants (GHz): 0.598, 0.416, 0.302

**N#CC(=O)CC(=O)CO, C5H5NO3**

14
C5H5NO3
C -0.073 -2.030 0.018
H 0.292 1.915 1.454
C 0.252 -2.184 -1.414
C 0.396 -0.740 0.640
O -0.652 -2.899 0.613
C -0.366 0.440 0.069
C 0.162 1.819 0.372
N 0.567 -2.284 -2.523
O -0.691 2.812 -0.107
H -1.369 2.362 -0.627
O -1.363 0.291 -0.598
H 0.222 -0.792 1.714
H 1.466 -0.607 0.467
H 1.158 1.897 -0.080

Rotational constants (GHz): 3.145, 0.932, 0.824

**O=C(O[C@H]1OCC[C@@H]1[N+](=O)[O-])n1nnnc1NO, C6H8N6O6**

26
C6H8N6O6
H 0.340 3.695 0.618
H -1.102 2.667 0.786
O -0.744 -3.188 -2.908
C 1.065 0.793 -0.023
C -0.016 2.677 0.748
N -2.895 -2.596 0.832
H -2.688 -3.465 -2.851
H -0.100 1.339 2.459
C 1.679 1.103 1.335
O 0.416 1.933 -0.416
O 0.121 -0.273 0.265
O -0.038 -0.732 -1.941
H -0.319 -2.359 -3.163
C 0.617 1.984 1.958
C -2.162 -2.601 -1.170
N -1.385 -1.780 -0.410
O 3.866 1.161 0.587
C -0.371 -0.885 -0.801
N 2.971 1.834 1.072
H 1.750 0.465 -0.797
H 1.034 2.687 2.671
H 1.951 0.212 1.891
N -1.889 -1.818 0.869
N -2.042 -2.756 -2.532
N -3.095 -3.119 -0.419
O 3.037 3.020 1.341

Rotational constants (GHz): 0.984, 0.219, 0.199